Enthalpies of isomers (calculated, gas phase, 298.15 K, ±0.8 kcal/mol):

C10H12N2O2S:

isomer: ΔH relative to the lowest isomer listed (kcal/mol)
CS(=O)(=O)C[C@@](N)(C#N)c1ccccc1: 0.0
O=C(c1cocn1)[C@@H]1CC[C@@H]2SCN[C@@H]21: 0.0
CCc1cccc(S(=O)(=O)NCC#N)c1: 1.1

C14H16F3NO2:

O=C(NC1CCCCC1)c1cccc(OC(F)(F)F)c1: 0.0
O=C(O)c1cccc(N[C@@H](C(F)F)[C@@H]2CCC[C@@H]2F)c1: 8.8